Calculated effects of one substituent (gas phase, 298.15 K, ±0.02 eV)

Bond dissociation enthalpy:

substituent      molecule                       product                              bond dissociation enthalpy (eV)
dimethylamino    CN(C)c1cc2cccc(S)c2[nH]1       CN(C)C1=Cc2cccc(S)c2[N]1 + [H]       3.498
amino            Nc1cc2cccc(S)c2[nH]1           NC1=Cc2cccc(S)c2[N]1 + [H]           3.559
cyclopropyl      Sc1cccc2cc(C3CC3)[nH]c12       Sc1cccc2c1[N]C(C1CC1)=C2 + [H]       3.915
trifluoromethyl  FC(F)(F)c1cc2cccc(S)c2[nH]1    FC(F)(F)C1=Cc2cccc(S)c2[N]1 + [H]    3.923
ethynyl          C#Cc1cc2cccc(S)c2[nH]1         C#CC1=Cc2cccc(S)c2[N]1 + [H]         3.957
phenyl           Sc1cccc2cc(-c3ccccc3)[nH]c12   Sc1cccc2c1[N]C(c1ccccc1)=C2 + [H]    3.959
methylsulfonyl   CS(=O)(=O)c1cc2cccc(S)c2[nH]1  CS(=O)(=O)C1=Cc2cccc(S)c2[N]1 + [H]  3.967
tert-butyl       CC(C)(C)c1cc2cccc(S)c2[nH]1    CC(C)(C)C1=Cc2cccc(S)c2[N]1 + [H]    3.986
isopropyl        CC(C)c1cc2cccc(S)c2[nH]1       CC(C)C1=Cc2cccc(S)c2[N]1 + [H]       3.987
ethyl            CCc1cc2cccc(S)c2[nH]1          CCC1=Cc2cccc(S)c2[N]1 + [H]          3.992
vinyl            C=Cc1cc2cccc(S)c2[nH]1         C=CC1=Cc2cccc(S)c2[N]1 + [H]         4.008
methoxycarbonyl  COC(=O)c1cc2cccc(S)c2[nH]1     COC(=O)C1=Cc2cccc(S)c2[N]1 + [H]     4.071

substituent      molecule                  product                          bond dissociation enthalpy (eV)
diazomethyl      [N-]=[N+]=CCC(=O)CC(=O)O  [CH2]C=[N+]=[N-] + O=[C]CC(=O)O  2.873
cyano            N#CCC(=O)CC(=O)O          [CH2]C#N + O=[C]CC(=O)O          3.321
dimethylamino    CN(C)CC(=O)CC(=O)O        [CH2]N(C)C + O=[C]CC(=O)O        3.375
methylthio       CSCC(=O)CC(=O)O           [CH2]SC + O=[C]CC(=O)O           3.397
amino            NCC(=O)CC(=O)O            [CH2]N + O=[C]CC(=O)O            3.409
acetamido        CC(=O)NCC(=O)CC(=O)O      [CH2]NC(C)=O + O=[C]CC(=O)O      3.437
acetyl           CC(=O)CC(=O)CC(=O)O       [CH2]C(C)=O + O=[C]CC(=O)O       3.465
methoxycarbonyl  COC(=O)CC(=O)CC(=O)O      [CH2]C(=O)OC + O=[C]CC(=O)O      3.507
cyclopropyl      O=C(O)CC(=O)CC1CC1        O=[C]CC(=O)O + [CH2]C1CC1        3.579
acetoxy          CC(=O)OCC(=O)CC(=O)O      [CH2]OC(C)=O + O=[C]CC(=O)O      3.630
ethyl            CCCC(=O)CC(=O)O           [CH2]CC + O=[C]CC(=O)O           3.720
aminomethyl      NCCC(=O)CC(=O)O           [CH2]CN + O=[C]CC(=O)O           3.778

Deprotonation enthalpy:

substituent      molecule                            product                                 deprotonation enthalpy (eV)
nitro            O=[N+]([O-])CNS(=O)(=O)c1cccc(O)c1  O=[N+]([O-])[CH-]NS(=O)(=O)c1cccc(O)c1  14.406
formyl           O=CCNS(=O)(=O)c1cccc(O)c1           O=C[CH-]NS(=O)(=O)c1cccc(O)c1           14.506
acetyl           CC(=O)CNS(=O)(=O)c1cccc(O)c1        CC(=O)[CH-]NS(=O)(=O)c1cccc(O)c1        14.879
cyano            N#CCNS(=O)(=O)c1cccc(O)c1           N#C[CH-]NS(=O)(=O)c1cccc(O)c1           14.962
carboxy          O=C(O)CNS(=O)(=O)c1cccc(O)c1        O=C(O)[CH-]NS(=O)(=O)c1cccc(O)c1        15.050
methoxycarbonyl  COC(=O)CNS(=O)(=O)c1cccc(O)c1       COC(=O)[CH-]NS(=O)(=O)c1cccc(O)c1       15.050
methylsulfonyl   CS(=O)(=O)CNS(=O)(=O)c1cccc(O)c1    CS(=O)(=O)[CH-]NS(=O)(=O)c1cccc(O)c1    15.206
carbamoyl        NC(=O)CNS(=O)(=O)c1cccc(O)c1        NC(=O)[CH-]NS(=O)(=O)c1cccc(O)c1        15.277